A distorted molecule, computed positions (Å) and forces (eV/Å, ±0.009). Atoms in the order of the SMILES, hydrogens last

COc1nccc([C@@H]2CO2)n1

Energy above the relaxed shape: 1.03 eV

Positions:
C1 2.39 -2.74 -0.47
O2 1.94 -1.47 -0.94
C3 0.85 -0.98 -0.34
N4 0.27 -1.68 0.62
C5 -0.82 -1.13 1.17
C6 -1.31 0.10 0.76
C7 -0.61 0.74 -0.26
C8 -1.01 2.07 -0.76
C9 -1.17 3.19 0.16
O10 -2.31 2.53 -0.39
N11 0.47 0.21 -0.82
H12 2.65 -2.70 0.58
H13 1.63 -3.50 -0.62
H14 3.27 -2.96 -1.07
H15 -1.45 -1.87 2.18
H16 -2.20 0.54 1.19
H17 -0.72 2.28 -1.79
H18 -1.01 4.20 -0.19
H19 -1.01 3.02 1.22

Forces:
C1 0.01 -0.01 0.02
O2 0.00 -0.01 0.01
C3 -0.02 0.06 -0.02
N4 -0.45 0.02 0.35
C5 -1.46 -2.33 2.77
C6 -0.21 -0.13 0.26
C7 0.08 -0.09 0.01
C8 -0.01 0.00 0.01
C9 -0.02 0.02 0.00
O10 0.00 0.00 0.00
N11 0.01 -0.01 -0.02
H12 0.00 0.00 -0.02
H13 0.00 0.00 0.00
H14 0.00 0.00 0.00
H15 2.08 2.49 -3.39
H16 -0.01 0.01 0.00
H17 0.00 -0.01 0.00
H18 0.00 -0.01 0.00
H19 0.01 0.00 0.01

Bond to hydrogen, length, relaxed length, force on H away from its neighbour:
C1–H12 1.08 1.08 -0.02
C1–H13 1.09 1.09 0.00
C1–H14 1.09 1.09 0.00
C5–H15 1.40 1.08 -4.69
C6–H16 1.08 1.08 0.01
C8–H17 1.09 1.09 0.00
C9–H18 1.08 1.08 -0.01
C9–H19 1.09 1.09 0.01